# Computed bonds broken and formed (isolated molecules, 298.15 K, bond dissociation enthalpies in kJ/mol, ±2 kJ/mol)

NC(=O)CC(=O)NCS + hydrogen, [H][H] -> CC(=O)NCS + formamide, NC=O
Broken: C-C in NC(=O)CC(=O)NCS 358, H-H in hydrogen, [H][H] 435
Formed: C-H in CC(=O)NCS 411, C-H in formamide, NC=O 393
ΔH = 793 - 804 = -11 kJ/mol